# Computed conformers of CCN(C(=O)N[C@@H]1CCCCS1)c1cccnc1 (gas phase, atoms numbered as in the SMILES, hydrogens last, ±0.004 eV)

| conformer | shape | energy above the lowest (eV) |
| --- | --- | --- |
| 1 | C1-C2-N3-C4 -84°; C2-N3-C4-O5 -3°; N3-C4-N6-C7 171°; C4-N6-C7-C8 -86°; C2-N3-C13-C14 -106°; N6 on C7 equatorial | 0.000 |
| 2 | C1-C2-N3-C4 75°; C2-N3-C4-O5 11°; N3-C4-N6-C7 51°; C4-N6-C7-C8 168°; C2-N3-C13-C14 -126°; N6 on C7 axial | 0.108 |
| 3 | C1-C2-N3-C4 -80°; C2-N3-C4-O5 -180°; N3-C4-N6-C7 173°; C4-N6-C7-C8 -84°; C2-N3-C13-C14 143°; N6 on C7 equatorial | 0.129 |
| 4 | C1-C2-N3-C4 75°; C2-N3-C4-O5 7°; N3-C4-N6-C7 168°; C4-N6-C7-C8 60°; C2-N3-C13-C14 55°; N6 on C7 equatorial | 0.156 |
| 5 | C1-C2-N3-C4 83°; C2-N3-C4-O5 5°; N3-C4-N6-C7 -170°; C4-N6-C7-C8 -82°; C2-N3-C13-C14 -76° | 0.175 |